Isomers, calculated (gas phase, 298.15 K)

**C6H8O3 (±0.008 eV)**

isomer                      ΔH relative to the lowest isomer listed (eV)
O=C[C@H]1C[C@H](C(=O)O)C1   0.000
O=C[C@H]1C[C@@H](C(=O)O)C1  0.007

**C14H17N (±0.03 eV)**

isomer                       ΔH relative to the lowest isomer listed (eV)
C=CC/C(=C\c1ccc(N)cc1)C1CC1  0.000
Nc1ccc(C=C(C2CC2)C2CC2)cc1   0.285

**C15H25NO3 (±0.013 eV)**

isomer                                           ΔH relative to the lowest isomer listed (eV)
CCOC(=O)[C@@H]1CCC[C@H]1/C=C/CC[C@@H](N)C(C)=O   0.000
CCOC(=O)[C@@H]1CCC[C@@H]1/C=C/CC[C@H](N)C(C)=O   0.052
CCOC(=O)[C@@H]1CCC[C@@H]1/C=C\CC[C@H](N)C(C)=O   0.069
CCOC(=O)[C@@H]1CCC[C@@H]1/C=C\CC[C@@H](N)C(C)=O  0.102

**C9H15F3N2OS (±0.011 eV)**

isomer                                   ΔH relative to the lowest isomer listed (eV)
CO[C@@]12NCN[C@@H]1CC[C@]2(SC)C(F)(F)F   0.000
CO[C@@]12NCN[C@@H]1CC[C@@]2(SC)C(F)(F)F  0.013
CO[C@@]12NCN[C@H]1CC[C@@]2(SC)C(F)(F)F   0.593
CO[C@@]12NCN[C@H]1CC[C@]2(SC)C(F)(F)F    0.651

**C18H19ClN2O3 (±0.04 eV)**

isomer                                          ΔH relative to the lowest isomer listed (eV)
O=C(O)c1coc(/C=N/c2ccncc2[C@@H](Cl)C2CCCCC2)c1  0.000
O=C(CCNNc1cccc(O)c1Cl)c1ccc2c(c1)OCCC2          0.894

**C12H18O2Si (±0.011 eV)**

isomer                               ΔH relative to the lowest isomer listed (eV)
C=C[C@@H](O/C=C/[Si](C)(C)C)c1ccco1  0.000
C=C[C@@H](O/C=C\[Si](C)(C)C)c1ccco1  0.027

**C10H12O2S (±0.02 eV)**

isomer                         ΔH relative to the lowest isomer listed (eV)
CC(=O)Oc1cccc(CCS)c1           0.000
COC(=O)[C@@H]1CC[C@H]1c1cccs1  1.023
C=CCC(=O)C[C@@H](O)c1cccs1     1.284
C=C[C@@H](OC(C)=O)S/C=C\C#CC   2.800
C=C[C@@H](S/C=C\C#CC)C(=O)OC   3.011
C#CCC(OC)(OC)c1cccs1           3.051

**C4H5ClF3N (±0.008 eV)**

isomer             ΔH relative to the lowest isomer listed (eV)
FC(F)(F)C/N=C/CCl  0.000
FC(F)(F)C/N=C\CCl  0.192